Calculated conformers (gas phase, atoms numbered as in the SMILES, hydrogens last, from a machine-learned potential, ±0.1 kcal/mol)

CN(/C=C/C(=O)O)CN:

conformer: shape | energy above the lowest (kcal/mol)
1: C1-N2-C3-C4 5°; C3-C4-C5-O6 0°; C4-C5-O7-H15 -180°; C1-N2-C8-N9 69°; N2-C8-N9-H18 58° | 0.00
2: C1-N2-C3-C4 6°; C3-C4-C5-O6 180°; C4-C5-O7-H15 180°; C1-N2-C8-N9 68°; N2-C8-N9-H18 57° | 0.65
3: C1-N2-C3-C4 -6°; C3-C4-C5-O6 0°; C4-C5-O7-H15 180°; C1-N2-C8-N9 -64°; N2-C8-N9-H18 -75° | 0.70
4: C1-N2-C3-C4 -164°; C3-C4-C5-O6 0°; C4-C5-O7-H15 180°; C1-N2-C8-N9 83°; N2-C8-N9-H18 -63° | 0.91
5: C1-N2-C3-C4 -6°; C3-C4-C5-O6 -180°; C4-C5-O7-H15 -179°; C1-N2-C8-N9 -63°; N2-C8-N9-H18 -75° | 1.47

C1CN[C@H]2CCC[C@@H]2NC1:

conformer: shape; energy above the lowest (kcal/mol)
1: differs in other angles; 0.00
2: differs in other angles; 0.57
3: differs in other angles; 4.53